Reaction thermochemistry, computed (isolated molecules, 298.15 K, ±0.6 kcal/mol):

reaction: type, heat of reaction (kcal/mol)
CC=CC(C[N+](=O)[O-])=NO + O (water) → CC=CC(=O)C[N+](=O)[O-] + NO (hydroxylamine): reverse of the oxime formation, 13.5
C#CCC(Cl)S(C)=O + Cl (hydrogen chloride) → C#CCCS(C)=O + ClCl (chlorine): reverse of the chlorination of a saturated carbon, 27.8